Geometry and vibrations (calculated, gas phase, Å, at the energy minimum)

O=C/C=C/C=C/Br, C5H5BrO:

12
O=C/C=C/C=C/Br C5H5BrO
H -1.085 -0.134 0.686
C 0.595 -2.180 0.701
H -1.960 1.962 0.189
H -0.279 -2.386 1.301
C -0.191 0.036 0.093
Br 1.832 -3.584 0.663
H 1.682 -0.881 -0.541
C -0.055 1.210 -0.547
H 0.812 1.439 -1.154
C 0.784 -1.031 0.044
C -1.094 2.236 -0.442
O -1.042 3.314 -0.992

Harmonic vibrations (cm^-1): 66, 88, 164, 216, 225, 298, 358, 482, 573, 777, 782, 866, 954, 1005, 1024, 1129, 1168, 1200, 1282, 1314, 1322, 1417, 1615, 1676, 1745, 2923, 3143, 3184, 3187, 3210
Zero-point energy: 224 kJ/mol
Entropy at 298.15 K (vibrations below 60 cm^-1 counted as 60): 373.9 J/(mol K)
Rotational constants (GHz): 23.297, 0.395, 0.388

O=C/C=C\C=C\Br, C5H5BrO:

12
O=C/C=C\C=C\Br C5H5BrO
Br -0.678 3.452 1.436
C 0.145 -1.415 -0.571
H -0.280 -2.361 -0.880
H -2.195 1.523 0.907
H -1.714 -0.647 -0.014
O 2.276 -2.209 -1.174
C 1.598 -1.307 -0.730
C -0.238 0.870 0.369
H 2.072 -0.360 -0.427
C -0.652 -0.444 -0.083
C -1.139 1.739 0.837
H 0.803 1.158 0.330

Harmonic vibrations (cm^-1): 90, 94, 155, 165, 263, 298, 399, 452, 641, 756, 795, 839, 953, 1004, 1019, 1022, 1157, 1224, 1257, 1318, 1400, 1450, 1604, 1667, 1735, 2964, 3157, 3195, 3206, 3211
Zero-point energy: 224 kJ/mol
Entropy at 298.15 K (vibrations below 60 cm^-1 counted as 60): 374.9 J/(mol K)
Rotational constants (GHz): 7.380, 0.478, 0.449

O=C/C=C\C=C/C(F)F, C6H6F2O:

15
O=C/C=C\C=C/C(F)F C6H6F2O
C 0.916 1.273 -0.616
F 3.233 1.096 -0.582
C -1.284 -1.480 0.603
H -2.519 -0.771 -1.083
F 2.292 2.471 0.827
H 2.182 0.498 0.990
H -0.945 0.576 -1.185
H 0.913 2.035 -1.384
H 0.548 -0.723 1.216
C -2.463 -1.511 -0.271
O -3.356 -2.318 -0.123
H -1.279 -2.232 1.380
C -0.254 -0.617 0.497
C 2.146 1.263 0.220
C -0.129 0.442 -0.490

Harmonic vibrations (cm^-1): 24, 41, 119, 125, 190, 228, 341, 393, 422, 501, 529, 615, 733, 764, 831, 963, 993, 1006, 1023, 1075, 1094, 1142, 1175, 1249, 1279, 1356, 1372, 1412, 1446, 1476, 1635, 1704, 1737, 2974, 3133, 3179, 3186, 3197, 3205
Zero-point energy: 286 kJ/mol
Entropy at 298.15 K (vibrations below 60 cm^-1 counted as 60): 400.4 J/(mol K)
Rotational constants (GHz): 5.746, 0.520, 0.518

O=C/C=C\C=C/C=O, C6H6O2:

14
O=C/C=C\C=C/C=O C6H6O2
C -0.295 2.021 1.759
C -0.069 1.839 0.319
H -0.009 -2.757 0.245
H -0.202 -0.679 1.383
O -0.403 3.119 2.261
O 0.371 -3.123 -2.262
H 0.208 0.682 -1.384
H 0.002 2.760 -0.244
C -0.037 -0.651 0.314
H 0.391 -1.123 -2.384
C 0.045 0.654 -0.315
H -0.364 1.120 2.386
C 0.293 -2.023 -1.759
C 0.071 -1.838 -0.319

Harmonic vibrations (cm^-1): 41, 116, 125, 129, 212, 283, 398, 406, 406, 594, 741, 745, 838, 964, 1000, 1004, 1007, 1030, 1081, 1174, 1236, 1272, 1364, 1420, 1447, 1463, 1611, 1672, 1734, 1737, 2974, 2977, 3180, 3186, 3198, 3204
Zero-point energy: 275 kJ/mol
Entropy at 298.15 K (vibrations below 60 cm^-1 counted as 60): 372.6 J/(mol K)
Rotational constants (GHz): 12.140, 0.679, 0.643

O=C/C=C/C=C/CCl, C6H7ClO:

15
O=C/C=C/C=C/CCl C6H7ClO
C -1.131 -1.119 0.136
C 0.815 0.360 0.301
C -0.474 -0.014 -0.241
Cl -2.360 -3.072 -1.262
H 1.099 2.177 -0.768
H -0.694 -1.788 0.868
O 3.446 2.754 0.291
H -3.197 -1.631 0.377
C -2.459 -1.496 -0.409
C 2.789 1.769 0.552
H 1.256 -0.311 1.032
H -2.820 -0.767 -1.127
H -0.911 0.644 -0.984
H 3.153 1.023 1.282
C 1.487 1.471 -0.046

Harmonic vibrations (cm^-1): 42, 84, 103, 143, 203, 266, 293, 359, 444, 493, 608, 730, 816, 878, 927, 971, 1009, 1029, 1094, 1137, 1158, 1197, 1245, 1282, 1319, 1330, 1347, 1420, 1491, 1653, 1702, 1745, 2926, 3090, 3142, 3151, 3157, 3170, 3184
Zero-point energy: 301 kJ/mol
Entropy at 298.15 K (vibrations below 60 cm^-1 counted as 60): 394.2 J/(mol K)
Rotational constants (GHz): 9.928, 0.417, 0.412

O=C/C=C\C=C/CCl, C6H7ClO:

15
O=C/C=C\C=C/CCl C6H7ClO
C -0.217 -0.649 0.055
H -2.085 -0.114 -2.588
C 0.967 1.019 1.491
H -1.230 -1.986 -1.191
C 1.057 0.196 2.701
Cl -0.090 -0.696 -3.662
O 1.569 0.598 3.725
C -1.048 -0.097 -2.266
C -0.839 -0.981 -1.089
H 0.636 -0.820 2.660
H 0.395 1.363 -0.474
C 0.393 0.640 0.331
H -0.162 -1.408 0.822
H 1.400 2.006 1.581
H -0.746 0.929 -2.098

Harmonic vibrations (cm^-1): 27, 44, 122, 145, 218, 250, 329, 412, 474, 523, 700, 701, 793, 833, 934, 960, 991, 1006, 1022, 1064, 1148, 1208, 1249, 1281, 1292, 1378, 1434, 1471, 1502, 1628, 1689, 1734, 2970, 3102, 3163, 3176, 3180, 3194, 3201
Zero-point energy: 302 kJ/mol
Entropy at 298.15 K (vibrations below 60 cm^-1 counted as 60): 392.9 J/(mol K)
Rotational constants (GHz): 6.898, 0.508, 0.495